Calculated positions (Å), relaxed molecules. Atoms in the order of the SMILES, hydrogens last

# NC(=O)[C@H]1C[C@@H]1/C=C/C1CCC1

atom x y z
N1 2.407 1.375 -3.849
C2 1.598 0.318 -3.562
O3 1.835 -0.808 -3.961
C4 0.400 0.641 -2.742
C5 -0.814 -0.224 -2.944
C6 0.002 -0.398 -1.703
C7 -0.521 0.069 -0.410
C8 -0.226 -0.488 0.768
C9 -0.758 -0.031 2.076
C10 0.235 0.259 3.231
C11 -0.792 -0.342 4.214
C12 -1.432 -1.070 3.012
H13 3.276 1.183 -4.312
H14 2.281 2.260 -3.398
H15 0.241 1.676 -2.477
H16 -1.777 0.254 -2.848
H17 -0.722 -0.986 -3.704
H18 0.644 -1.267 -1.684
H19 -1.197 0.920 -0.438
H20 0.448 -1.341 0.792
H21 -1.422 0.824 1.936
H22 1.114 -0.381 3.143
H23 0.556 1.288 3.376
H24 -0.419 -0.946 5.036
H25 -1.456 0.426 4.609
H26 -0.987 -2.054 2.866
H27 -2.515 -1.158 2.972

Double bonds: C2=O3, C7=C8

Angles: N1–C2–O3 122°, N1–C2–C4 115°, O3–C2–C4 123°, C2–C4–C5 117°, C2–C4–C6 116°, C5–C4–C6 59°, C4–C5–C6 61°, C4–C6–C5 60°, C4–C6–C7 118°, C5–C6–C7 120°, C6–C7–C8 124°, C7–C8–C9 125°, C8–C9–C10 119°, C8–C9–C12 119°, C10–C9–C12 87°, C9–C10–C11 89°, C10–C11–C12 88°, C9–C12–C11 89°

C7=C8 E: C6 and C9 on opposite sides

# C=C(C)/C(C[Si](C)(C)C)=N\O

atom x y z
C1 1.531 1.945 1.488
C2 0.871 0.792 1.631
C3 -0.283 0.639 2.579
C4 1.257 -0.377 0.791
C5 1.185 -0.259 -0.698
Si6 -0.570 -0.258 -1.403
C7 -0.426 -0.437 -3.256
C8 -1.502 -1.706 -0.685
C9 -1.446 1.344 -1.009
N10 1.626 -1.516 1.250
O11 1.662 -1.533 2.660
H12 1.270 2.811 2.081
H13 2.355 2.044 0.794
H14 -1.168 0.275 2.053
H15 -0.525 1.598 3.036
H16 -0.051 -0.083 3.358
H17 1.721 -1.102 -1.141
H18 1.683 0.661 -1.016
H19 -1.411 -0.437 -3.725
H20 0.072 -1.370 -3.526
H21 0.147 0.385 -3.689
H22 -1.577 -1.635 0.401
H23 -2.514 -1.758 -1.090
H24 -0.997 -2.646 -0.916
H25 -0.899 2.196 -1.416
H26 -1.552 1.502 0.065
H27 -2.444 1.347 -1.449
H28 1.983 -2.421 2.834

Double bonds: C1=C2, C4=N10

Angles: C1–C2–C3 122°, C1–C2–C4 119°, C3–C2–C4 118°, C2–C4–C5 119°, C2–C4–N10 125°, C5–C4–N10 116°, C4–C5–Si6 115°, C5–Si6–C7 107°, C5–Si6–C8 109°, C5–Si6–C9 111°, C7–Si6–C8 110°, C7–Si6–C9 109°, C8–Si6–C9 110°, C4–N10–O11 112°

C4=N10 E: C5 and O11 on opposite sides

# N#CCSCB(O)O

atom x y z
N1 -1.727 -1.825 -0.162
C2 -1.267 -1.281 0.750
C3 -0.642 -0.586 1.870
S4 -0.012 1.053 1.430
C5 1.109 0.595 0.082
B6 0.424 0.469 -1.344
O7 -0.753 1.073 -1.645
O8 1.105 -0.208 -2.303
H9 -1.375 -0.435 2.661
H10 0.167 -1.199 2.262
H11 1.673 -0.296 0.363
H12 1.837 1.409 0.038
H13 -1.166 1.457 -0.866
H14 0.629 -0.225 -3.136

Triple bond: N1#C2

Angles: N1–C2–C3 178°, C2–C3–S4 113°, C3–S4–C5 100°, S4–C5–B6 115°, C5–B6–O7 123°, C5–B6–O8 117°, O7–B6–O8 120°

# CC[C@@H]1C=C[C@@H](C(F)F)C=C1

atom x y z
C1 0.429 2.641 0.123
C2 -0.315 2.136 -1.105
C3 -0.525 0.610 -1.110
C4 -1.376 0.176 0.045
C5 -1.006 -0.719 0.961
C6 0.317 -1.427 0.933
C7 0.101 -2.927 0.912
F8 -0.608 -3.314 2.007
F9 1.296 -3.574 0.974
C10 1.169 -1.015 -0.231
C11 0.783 -0.119 -1.139
H12 -0.113 2.395 1.035
H13 1.418 2.191 0.194
H14 0.552 3.722 0.084
H15 0.233 2.410 -2.010
H16 -1.292 2.619 -1.172
H17 -1.065 0.376 -2.035
H18 -2.346 0.650 0.136
H19 -1.674 -0.970 1.774
H20 0.856 -1.235 1.869
H21 -0.428 -3.275 0.024
H22 2.138 -1.488 -0.316
H23 1.458 0.131 -1.950

Double bonds: C4=C5, C10=C11

Angles: C1–C2–C3 113°, C2–C3–C4 111°, C2–C3–C11 111°, C4–C3–C11 112°, C3–C4–C5 124°, C4–C5–C6 123°, C5–C6–C7 110°, C5–C6–C10 113°, C7–C6–C10 110°, C6–C7–F8 110°, C6–C7–F9 110°, F8–C7–F9 107°, C6–C10–C11 123°, C3–C11–C10 125°

C6 [C@@H]: H20, C7, C10 clockwise seen from C5

# N#Cc1ccc(C/C(=N\O)c2ccncc2)cc1

atom x y z
N1 -5.979 0.008 1.063
C2 -4.905 0.114 0.644
C3 -3.576 0.244 0.123
C4 -3.177 -0.530 -0.967
C5 -1.889 -0.402 -1.463
C6 -0.986 0.493 -0.890
C7 0.405 0.638 -1.464
C8 1.466 0.808 -0.413
N9 1.926 1.946 -0.035
O10 1.320 3.009 -0.709
C11 2.035 -0.374 0.267
C12 3.230 -0.302 0.985
C13 3.712 -1.445 1.603
N14 3.102 -2.635 1.560
C15 1.961 -2.694 0.874
C16 1.393 -1.610 0.214
C17 -1.395 1.263 0.200
C18 -2.681 1.142 0.707
H19 -3.873 -1.225 -1.413
H20 -1.580 -1.004 -2.307
H21 0.641 -0.241 -2.064
H22 0.432 1.505 -2.122
H23 1.782 3.768 -0.347
H24 3.770 0.629 1.052
H25 4.640 -1.410 2.159
H26 1.470 -3.659 0.848
H27 0.457 -1.737 -0.310
H28 -0.705 1.961 0.652
H29 -2.995 1.738 1.551

Double bond: C8=N9
Triple bond: N1#C2
Aromatic bonds: C3:C4, C3:C18, C4:C5, C5:C6, C6:C17, C11:C12, C11:C16, C12:C13, C13:N14, N14:C15, C15:C16, C17:C18

Angles: N1–C2–C3 180°, C2–C3–C4 120°, C2–C3–C18 120°, C4–C3–C18 120°, C3–C4–C5 120°, C4–C5–C6 121°, C5–C6–C7 120°, C5–C6–C17 119°, C7–C6–C17 121°, C6–C7–C8 113°, C7–C8–N9 124°, C7–C8–C11 120°, N9–C8–C11 116°, C8–N9–O10 112°, C8–C11–C12 122°, C8–C11–C16 121°, C12–C11–C16 117°, C11–C12–C13 119°, C12–C13–N14 124°, C13–N14–C15 117°, N14–C15–C16 124°, C11–C16–C15 119°, C6–C17–C18 121°, C3–C18–C17 120°

C8=N9 E: C11 and O10 on opposite sides

# N#CCCBr

atom x y z
N1 -1.492 -1.987 -1.040
C2 -0.885 -1.291 -0.345
C3 -0.105 -0.384 0.499
C4 0.400 0.794 -0.321
Br5 1.441 1.974 0.808
H6 -0.732 -0.032 1.317
H7 0.731 -0.930 0.931
H8 -0.415 1.384 -0.723
H9 1.054 0.473 -1.123

Triple bond: N1#C2

Angles: N1–C2–C3 178°, C2–C3–C4 110°, C3–C4–Br5 110°

# OCC[C@H]1N[C@H]1c1ccco1

atom x y z
O1 0.222 2.105 1.978
C2 1.516 1.784 1.505
C3 1.470 0.740 0.397
C4 1.088 -0.616 0.924
N5 -0.227 -0.711 1.592
C6 -0.008 -1.441 0.339
C7 -0.807 -0.985 -0.805
C8 -1.759 -0.032 -0.958
C9 -2.128 -0.059 -2.342
C10 -1.373 -1.026 -2.915
O11 -0.555 -1.605 -1.992
H12 -0.269 1.274 2.022
H13 1.951 2.709 1.131
H14 2.152 1.428 2.326
H15 2.448 0.666 -0.084
H16 0.752 1.067 -0.356
H17 1.889 -1.178 1.389
H18 -0.186 -1.350 2.375
H19 0.117 -2.514 0.404
H20 -2.138 0.606 -0.180
H21 -2.857 0.555 -2.839
H22 -1.298 -1.412 -3.914

Aromatic bonds: C7:C8, C7:O11, C8:C9, C9:C10, C10:O11

Angles: O1–C2–C3 112°, C2–C3–C4 112°, C3–C4–N5 116°, C3–C4–C6 123°, N5–C4–C6 59°, C4–N5–C6 61°, C4–C6–N5 60°, C4–C6–C7 122°, N5–C6–C7 115°, C6–C7–C8 134°, C6–C7–O11 116°, C8–C7–O11 111°, C7–C8–C9 106°, C8–C9–C10 106°, C9–C10–O11 111°, C7–O11–C10 107°

# CC#CC/C(=N\CC1CCC1)OC

atom x y z
C1 -2.269 -3.056 -0.235
C2 -1.559 -2.118 -1.099
C3 -0.970 -1.337 -1.804
C4 -0.242 -0.369 -2.622
C5 -0.082 0.965 -1.918
N6 0.610 1.246 -0.899
C7 1.345 0.199 -0.215
C8 0.719 -0.069 1.136
C9 0.747 1.052 2.197
C10 0.996 -0.034 3.268
C11 1.479 -0.969 2.135
O12 -0.816 1.909 -2.546
C13 -0.766 3.206 -1.957
H14 -1.878 -3.011 0.782
H15 -3.332 -2.822 -0.200
H16 -2.157 -4.076 -0.596
H17 0.744 -0.764 -2.868
H18 -0.771 -0.192 -3.556
H19 1.404 -0.738 -0.780
H20 2.366 0.557 -0.061
H21 -0.301 -0.433 0.997
H22 -0.132 1.684 2.296
H23 1.626 1.683 2.060
H24 0.058 -0.388 3.694
H25 1.689 0.191 4.074
H26 2.557 -0.881 1.988
H27 1.213 -2.023 2.184
H28 -1.415 3.824 -2.567
H29 -1.118 3.171 -0.928
H30 0.252 3.589 -1.962

Double bond: C5=N6
Triple bond: C2#C3

Angles: C1–C2–C3 179°, C2–C3–C4 178°, C3–C4–C5 112°, C4–C5–N6 129°, C4–C5–O12 110°, N6–C5–O12 121°, C5–N6–C7 120°, N6–C7–C8 110°, C7–C8–C9 119°, C7–C8–C11 119°, C9–C8–C11 88°, C8–C9–C10 88°, C9–C10–C11 88°, C8–C11–C10 88°, C5–O12–C13 115°

C5=N6 E: O12 and C7 on opposite sides